Bonds broken and formed (computed, isolated molecules, 298.15 K, bond dissociation enthalpies in kcal/mol, machine-learned potential, ±0.6 kcal/mol):

COC(=O)c1cccc2cc(Br)[nH]c12 + chlorine, ClCl -> hydrogen chloride, Cl + O=C(OCCl)c1cccc2cc(Br)[nH]c12: ΔH -28.0 kcal/mol
  broken: H-C in COC(=O)c1cccc2cc(Br)[nH]c12 99.3, Cl-Cl in chlorine, ClCl 57.8
  formed: H-Cl in hydrogen chloride, Cl 103.0, C-Cl in O=C(OCCl)c1cccc2cc(Br)[nH]c12 82.1

C=C(C)COC(=O)C=CP(C)C + hydrogen chloride, Cl -> CP(C)C=CCl + C=C(C)COC=O: ΔH 13.4 kcal/mol
  broken: C-C in C=C(C)COC(=O)C=CP(C)C 103.5, Cl-H in hydrogen chloride, Cl 103.0
  formed: C-Cl in CP(C)C=CCl 94.3, C-H in C=C(C)COC=O 98.8